Calculated geometry (isolated molecules, Å, at the energy minimum):

CCOCS(=O)(=O)c1nn[nH]c1N(C)c1cc(C(F)F)nnn1, C10H13F2N7O3S:

Rotational constants (GHz): 0.620, 0.100, 0.092

36
CCOCS(=O)(=O)c1nn[nH]c1N(C)c1cc(C(F)F)nnn1 C10H13F2N7O3S
H -5.1737 -2.0868 -4.0294
N 0.1427 -2.3776 -0.9269
S -1.8682 -0.8285 -0.0008
H -3.6036 -2.3187 0.2713
H -4.1896 -3.5323 -3.7591
O -2.3736 0.1629 -0.9100
C -0.1878 -1.1743 -0.3835
H 5.1459 4.0810 2.9527
N 3.4760 0.4028 0.7099
C 2.4002 1.1732 0.9474
H -2.0402 -3.1747 0.0860
H 2.9360 -1.1511 -0.4601
N 4.6648 0.7201 1.1890
F 3.2951 4.8053 2.7239
H -4.1650 -1.0295 -2.0019
H -4.9701 -2.5584 -1.5898
N 1.2040 0.7956 0.3984
H -3.4128 -1.9971 -4.1623
N 1.4319 -2.4591 -1.0299
C -2.6886 -2.4046 -0.3259
C 0.0738 1.7231 0.4679
C 2.5277 2.3299 1.7257
O -2.9128 -2.6443 -1.6639
F 3.8581 3.4505 4.3369
C -4.2355 -2.4546 -3.6174
H -0.4400 1.6604 1.4257
H -0.6251 1.4819 -0.3254
C 4.1084 3.7704 3.0452
C -4.1470 -2.1084 -2.1542
H 1.7046 2.9755 1.9833
N 1.9432 -1.3071 -0.5695
C 0.9793 -0.4669 -0.1367
H 0.4364 2.7329 0.2968
O -1.9445 -0.5784 1.4124
N 4.8530 1.8016 1.9030
C 3.7971 2.5855 2.1713

O=C1N[C@@H](CCO)[C@@H]1C1CC1, C8H13NO2:

Rotational constants (GHz): 2.234, 0.640, 0.556

24
O=C1N[C@@H](CCO)[C@@H]1C1CC1 C8H13NO2
O -1.4693 3.0161 -1.1928
C -0.3597 0.3513 -0.4076
H 1.7253 -0.3789 -0.4984
H -0.1476 0.2176 -2.5258
C -0.2109 -2.2189 1.7516
H -0.6590 2.0855 1.0050
H 1.6042 -3.5044 1.6693
H -1.2989 -0.2056 -0.3576
C 0.8692 0.5603 1.2836
H -0.5538 -1.3933 2.3587
C -0.1970 1.0011 -1.7644
C -1.3405 1.9382 -2.1136
H -0.7199 3.6023 -1.3154
N -0.1816 1.2389 0.7437
H 0.4536 -2.5701 -0.3190
H -1.2257 2.3161 -3.1322
C 1.2706 -2.4799 1.7257
H -2.2879 1.4021 -2.0652
H 1.8916 -1.8120 2.3035
C 0.5893 -1.8988 0.5194
H 0.7529 1.5429 -1.7935
O 1.5318 0.7263 2.2767
H -0.8790 -3.0653 1.7119
C 0.8421 -0.4715 0.1365

O=C1N[C@@H](CCO)[C@H]1C1CC1, C8H13NO2:

Rotational constants (GHz): 1.847, 0.755, 0.627

24
O=C1N[C@@H](CCO)[C@H]1C1CC1 C8H13NO2
C 1.3433 1.0454 -0.8687
O -1.4955 -1.6078 -2.5007
H -2.8021 -2.1054 -0.9664
H -0.9259 -2.3398 -2.2557
C 0.3143 1.3190 0.2468
H 1.2007 -1.2945 2.4033
C 1.4654 -0.5421 1.6759
H 2.0371 0.9357 3.2384
C -0.7162 0.6469 -0.7158
C -2.2563 -1.2421 -1.3540
C 0.5881 0.6759 1.5748
H -0.2352 0.7232 2.2766
O 2.5239 1.2399 -1.0166
H -2.0562 -0.3832 0.5881
H 1.9095 -0.9197 0.7659
N 0.3943 0.4605 -1.6515
H 2.7165 1.2751 1.5731
C -1.4065 -0.6205 -0.2593
C 1.9631 0.7862 2.1724
H -2.9900 -0.5212 -1.7134
H 0.1316 2.3877 0.3629
H 0.4188 0.0645 -2.5767
H -0.6642 -1.3382 0.0957
H -1.4586 1.3544 -1.0949

C=C[C@@H](C[C@H](C=C)[C@@H]1CO1)NC(C)=O, C11H17NO2:

Rotational constants (GHz): 0.854, 0.409, 0.387

31
C=C[C@@H](C[C@H](C=C)[C@@H]1CO1)NC(C)=O C11H17NO2
C 2.6861 0.4730 0.8283
C -0.8122 -0.7239 -0.2999
C -0.5268 -2.1436 -0.7066
H -1.2886 -0.7262 0.6838
H -0.0139 0.0428 4.2034
H -4.5213 1.4925 -1.5516
C -2.6177 0.8403 -0.8785
N -1.8115 -0.1980 -1.2224
C 0.6736 0.3883 2.2424
H 3.8384 2.2585 0.2387
H 0.0381 1.2125 -0.1558
H -3.1624 2.3201 -2.3002
H 2.2060 2.0981 -0.5854
O 3.3362 0.3038 -0.4335
H 0.7336 -3.6427 -1.4595
C 0.4073 0.1886 -0.2335
H 0.3971 1.4381 2.2559
H 1.5077 -1.9784 -1.2754
C -3.5284 1.3501 -1.9687
C 0.6323 -2.6057 -1.1740
H -1.7919 -0.5098 -2.1767
O -2.6004 1.3332 0.2369
C 2.9939 1.6297 -0.0102
H -1.3713 -2.8191 -0.6231
C 1.2987 -0.1137 0.9727
H 3.3374 0.2868 1.6762
H 0.6933 -1.4203 3.3217
H 1.4276 -1.1962 1.0632
C 0.4409 -0.3675 3.3138
H -3.5841 0.6805 -2.8242
H 0.9824 0.1081 -1.1577

C=C[C@@H](C[C@H](C=C)[C@H]1CO1)NC(C)=O, C11H17NO2:

Rotational constants (GHz): 0.807, 0.478, 0.420

31
C=C[C@@H](C[C@H](C=C)[C@H]1CO1)NC(C)=O C11H17NO2
H -1.0311 2.7271 -3.7572
H 1.8224 1.6818 -0.4157
H 2.5278 2.6241 1.6816
H 0.1611 -1.0051 1.6665
H -3.2541 -1.7985 0.3944
C 0.6733 -2.6825 0.4763
H -0.2843 1.4047 1.8037
H 1.2997 -4.4889 1.3626
H 0.9065 -3.1077 2.5258
H -2.0808 2.3116 -2.3820
H 1.3187 -0.6024 -1.1425
C 0.2201 -1.2561 0.6039
C 1.5635 2.3523 2.0908
H 1.3452 2.6657 3.1012
C 1.2290 -0.3310 -0.0877
C 0.9406 1.1778 -0.0208
H -2.1942 -1.7175 1.8942
C -1.2581 1.9737 -3.0086
H 2.2051 -0.5034 0.3696
H -1.5597 1.0659 -3.5297
O -2.0021 -0.0853 0.5427
C -2.3434 -1.4433 0.8572
H -1.2606 -1.2825 -1.0373
H 0.7593 -3.0702 -0.5344
C -1.1741 -1.1443 0.0369
C 0.9733 -3.4695 1.5079
O 1.0848 1.5511 -2.7653
N -0.1667 1.5650 -0.8828
C -0.0020 1.6823 -2.2232
H -1.0981 1.5446 -0.5037
C 0.6792 1.6607 1.3754

C=C[C@H](C[C@H](C=C)NC(C)=O)[C@H]1CO1, C11H17NO2:

Rotational constants (GHz): 0.882, 0.427, 0.408

31
C=C[C@H](C[C@H](C=C)NC(C)=O)[C@H]1CO1 C11H17NO2
H -4.4616 1.3512 1.0911
H 1.5040 -2.1020 -4.2601
C -3.7456 0.9904 1.8242
O -1.9558 1.9345 0.5487
H -3.7412 1.6882 2.6595
C 1.1591 -0.4114 -1.2215
C 1.6356 -1.8574 -3.2161
H -0.0129 -2.2931 1.6458
H -0.6606 -1.4338 -0.7564
H 0.1677 2.2265 -0.5843
N -1.6285 -0.1256 1.4087
C 1.8666 0.9282 -1.1710
O 2.0676 1.5505 0.0998
H 2.0861 -0.1809 2.3708
C -2.3735 0.9865 1.1977
H 2.2829 -2.4980 -2.6311
H 2.7508 0.9673 -1.8002
C 1.0260 -0.8097 -2.6651
C 1.2156 2.2017 -0.8593
H 0.2420 0.7349 1.1779
C -0.2229 -0.4505 -0.5640
C 0.4504 -1.3103 1.6923
H 1.8123 -1.1372 -0.7275
H 2.0865 -1.9742 2.8396
C 1.6008 -1.1472 2.3418
C -0.2447 -0.2103 0.9512
H 0.3824 -0.1825 -3.2750
H -1.9892 -0.8459 2.0077
H 1.6267 3.1133 -1.2729
H -4.0525 0.0101 2.1826
H -0.8744 0.2869 -1.0347